## Binding of pairs of molecules, computed (isolated molecules, best geometry found, against the relaxed molecules far apart, machine-learned potential, ±0.004 eV)

pair: binding energy (eV) | closest contact
C#CCS with CCl: 0.164 | H···Cl 2.84 Å
C[C@@H](N)P(C)C with C1CCOC1: 0.220 | H···O 2.20 Å
N=C(N)CCCl with CC(C)=O: 0.345 | H···O 2.04 Å
O=C1C[C@@H]([SiH3])N1 with CC(=O)O: 0.495 | O···H 1.73 Å